## Conformers (calculated, gas phase, atoms numbered as in the SMILES, hydrogens last, ±0.4 kJ/mol)

### O=C(O)C[C@@H]1NC(=O)[C@H]1c1ccco1

| conformer | shape | relative energy (kJ/mol) |
| --- | --- | --- |
| 1 | O1-C2-O3-H15 0°; O1-C2-C4-C5 5°; C2-C4-C5-N6 -65°; C7-C9-C10-C11 -9° | 0.0 |
| 2 | O1-C2-O3-H15 0°; O1-C2-C4-C5 -149°; C2-C4-C5-N6 -74°; C7-C9-C10-C11 -6° | 7.9 |
| 3 | O1-C2-O3-H15 0°; O1-C2-C4-C5 -156°; C2-C4-C5-N6 -73°; C7-C9-C10-C11 -125° | 9.1 |

### O=C1C[C@@H](C2CC2)N1

| conformer | shape | relative energy (kJ/mol) |
| --- | --- | --- |
| 1 | C3-C4-C5-C6 -168° | 0.0 |
| 2 | C3-C4-C5-C6 65° | 1.0 |
| 3 | C3-C4-C5-C6 -41° | 4.2 |

17
O=C1C[C@@H](C2CC2)N1 conformer 1, 0.0 kJ/mol
O -0.366 -1.954 -3.071
C -0.395 -1.384 -2.013
C -0.150 -1.763 -0.545
C -0.493 -0.286 -0.219
C 0.587 0.538 0.402
C 0.243 1.882 0.981
C 0.575 0.732 1.891
N -0.680 -0.092 -1.661
H -0.840 -2.508 -0.160
H 0.876 -2.048 -0.328
H -1.423 -0.171 0.344
H 1.555 0.446 -0.074
H -0.790 2.195 0.930
H 0.966 2.676 0.884
H -0.237 0.281 2.443
H 1.521 0.749 2.408
H -0.950 0.706 -2.212

17
O=C1C[C@@H](C2CC2)N1 conformer 2, 1.0 kJ/mol
O -3.013 0.597 -1.203
C -1.862 0.288 -1.058
C -0.509 0.768 -1.599
C 0.100 -0.428 -0.820
C 1.119 -0.102 0.235
C 0.720 0.682 1.449
C 1.070 -0.777 1.574
N -1.255 -0.701 -0.323
H -0.433 0.720 -2.682
H -0.204 1.745 -1.234
H 0.468 -1.219 -1.476
H 2.105 0.097 -0.163
H -0.324 0.943 1.548
H 1.418 1.407 1.835
H 2.003 -1.043 2.045
H 0.254 -1.460 1.760
H -1.655 -1.516 0.112

17
O=C1C[C@@H](C2CC2)N1 conformer 3, 4.2 kJ/mol
O 0.678 -1.631 2.845
C 0.187 -0.920 2.009
C 0.529 0.439 1.378
C -0.759 0.251 0.535
C -0.634 0.143 -0.957
C 0.324 1.028 -1.700
C 0.589 -0.449 -1.591
N -0.940 -1.025 1.244
H 0.504 1.267 2.080
H 1.465 0.446 0.828
H -1.535 0.973 0.791
H -1.570 -0.063 -1.461
H 0.017 1.424 -2.655
H 0.945 1.690 -1.113
H 0.450 -1.054 -2.473
H 1.390 -0.775 -0.945
H -1.640 -1.746 1.185

### O=C1C[C@@H](C2CCC2)N1

| conformer | shape | relative energy (kJ/mol) |
| --- | --- | --- |
| 1 | C3-C4-C5-C6 51° | 0.0 |
| 2 | C3-C4-C5-C6 175° | 1.0 |
| 3 | C3-C4-C5-C6 -62° | 3.3 |